# Enthalpies of isomers of C16H24ClN5O (computed, isolated molecules, 298.15 K, machine-learned potential, ±1.4 kJ/mol)

isomer: enthalpy above the lowest of these (kJ/mol)
C=C/C(=N/O)C1(C[C@H]2C[C@]2(Cl)NCn2ccnn2)CCCCC1: 17.4
C=C/C(=N\O)C1(C[C@H]2C[C@@]2(Cl)NCn2ccnn2)CCCCC1: 2.5
C=C/C(=N\O)C1(C[C@H]2C[C@]2(Cl)NCn2ccnn2)CCCCC1: 0.0